Enthalpies of isomers (calculated, gas phase, 298.15 K, ±0.012 eV)

C13H25N

isomer: relative enthalpy (eV)
C1CCC[C@H]2CNCCCC[C@H]2CC1: 0.000
C1CCC[C@H]2CNCCCC[C@@H]2CC1: 0.111

C5H7NO

N#C[C@H]1CCCO1: 0.000
CC(=O)/C=C/C=N: 0.153
C#C/C=C/[C@H](N)O: 1.532
C#CN1C[C@H]1OC: 3.005